**Electron affinities of radicals (computed, gas phase, 298.15 K, from a machine-learned potential, ±2 kJ/mol)**

radical: anion | electron affinity (kJ/mol)
- CS[CH]C(=O)NCCC(C)=O: CS[CH-]C(=O)NCCC(C)=O | 180.9
- CSCC(=O)[N]CCC(C)=O: CSCC(=O)[N-]CCC(C)=O | 306.0
- CSCC(=O)NC[CH]C(C)=O: CSCC(=O)NC[CH-]C(C)=O | 235.8
- [CH2]C(=O)CCNC(=O)CSC: [CH2-]C(=O)CCNC(=O)CSC | 228.6
- CC1CCC([NH])(CN)C1: CC1CCC([NH-])(CN)C1 | 107.2
- CC1CCC(N)(C[NH])C1: CC1CCC(N)(C[NH-])C1 | 101.9